Bond dissociation enthalpy by substituent, computed (isolated molecules, 298.15 K, machine-learned potential, ±0.6 kcal/mol)

{"substituent": "acetoxy", "molecule": "CC(=O)Oc1cccc(OCC2CC2)c1", "product": "CC(=O)Oc1cc[c]c(OCC2CC2)c1 + [H]", "bond_dissociation_enthalpy_kcal_per_mol": 113.2}
{"substituent": "trifluoromethyl", "molecule": "FC(F)(F)c1cccc(OCC2CC2)c1", "product": "FC(F)(F)c1cc[c]c(OCC2CC2)c1 + [H]", "bond_dissociation_enthalpy_kcal_per_mol": 113.1}
{"substituent": "vinyl", "molecule": "C=Cc1cccc(OCC2CC2)c1", "product": "C=Cc1cc[c]c(OCC2CC2)c1 + [H]", "bond_dissociation_enthalpy_kcal_per_mol": 113.0}
{"substituent": "formyl", "molecule": "O=Cc1cccc(OCC2CC2)c1", "product": "O=Cc1cc[c]c(OCC2CC2)c1 + [H]", "bond_dissociation_enthalpy_kcal_per_mol": 113.5}
{"substituent": "bromo", "molecule": "Brc1cccc(OCC2CC2)c1", "product": "Brc1cc[c]c(OCC2CC2)c1 + [H]", "bond_dissociation_enthalpy_kcal_per_mol": 113.3}
{"substituent": "cyclopropyl", "molecule": "c1cc(OCC2CC2)cc(C2CC2)c1", "product": "[c]1ccc(C2CC2)cc1OCC1CC1 + [H]", "bond_dissociation_enthalpy_kcal_per_mol": 112.8}
{"substituent": "methylthio", "molecule": "CSc1cccc(OCC2CC2)c1", "product": "CSc1cc[c]c(OCC2CC2)c1 + [H]", "bond_dissociation_enthalpy_kcal_per_mol": 113.2}
{"substituent": "H", "molecule": "c1ccc(OCC2CC2)cc1", "product": "[c]1ccccc1OCC1CC1 + [H]", "bond_dissociation_enthalpy_kcal_per_mol": 112.4}